**Reaction thermochemistry, computed (gas phase, 298.15 K, ±0.8 kcal/mol)**

reaction: reaction enthalpy (kcal/mol); ΔG (kcal/mol)
- CN(C)CNc1cccc(C2CC2)c1 + ClCl -> CN(C)CNc1cc(C2CC2)ccc1Cl + Cl: -30.8; -30.2
- CN(C)CNc1cccc(C2CC2)c1 + [H][H] -> CC(C)c1cccc(NCN(C)C)c1: -36.5; -28.7
- CN(C)CNc1cccc(C2CC2)c1 + ClCl -> CN(C)CNc1cccc(C2CC2)c1Cl + Cl: -30.2; -29.5
- CN(C)CNc1cccc(C2CC2)c1 + O[N+](=O)[O-] -> CN(C)CNc1ccc([N+](=O)[O-])c(C2CC2)c1 + O: -29.6; -28.1
- CN(C)CNc1cccc(C2CC2)c1 + [H][H] -> CCCc1cccc(NCN(C)C)c1: -35.1; -27.3
- CN(C)CNc1cccc(C2CC2)c1 + O[N+](=O)[O-] -> CN(C)CNc1cccc(C2CC2)c1[N+](=O)[O-] + O: -29.1; -27.2
- CN(C)CNc1cccc(C2CC2)c1 + ClCl -> CN(C)CNc1cccc(C2CC2Cl)c1 + Cl: -27.0; -26.7
- CN(C)CNc1cccc(C2CC2)c1 + ClCl -> CN(C)C(Cl)Nc1cccc(C2CC2)c1 + Cl: -34.6; -34.1
- CN(C)CNc1cccc(C=O)c1 + [H][H] -> CN(C)CNc1cccc(CO)c1: -13.1; -4.8
- CN(C)CNc1cccc(C=O)c1 + OO -> CN(C)CNc1cccc(C(=O)O)c1 + O: -86.9; -85.4
- CN(C)CNc1cccc(C=O)c1 + NO -> CN(C)CNc1cccc(C=NO)c1 + O: -11.6; -10.5
- CN(C)CNc1cccc(C=O)c1 + CN -> CN=Cc1cccc(NCN(C)C)c1 + O: -4.2; -2.9
- CN(C)CNc1cccc(C=O)c1 + ClCl -> CN(C)C(Cl)Nc1cccc(C=O)c1 + Cl: -34.7; -34.2
- CN(C)CNc1cccc(C=O)c1 + ClCl -> CN(CCl)CNc1cccc(C=O)c1 + Cl: -32.5; -32.0
- CN(C)CNc1cccc(C=O)c1 + ClCl -> CN(C)CNc1cccc(C=O)c1Cl + Cl: -27.8; -27.4
- CN(C)CNc1cccc(C=O)c1 + O -> CN(C)CNc1cccc(C(O)O)c1: -2.2; 9.0
- CN(C)CNc1cccc(Cc2ccccc2)c1 + ClCl -> CN(C)CNc1cc(Cc2ccccc2)ccc1Cl + Cl: -30.9; -30.6
- CN(C)CNc1cccc(Cc2ccccc2)c1 + C -> Cc1cccc(NCN(C)C)c1 + Cc1ccccc1: 2.7; -1.6
- CN(C)CNc1cccc(Cc2ccccc2)c1 + ClCl -> CN(C)CNc1cccc(C(Cl)c2ccccc2)c1 + Cl: -29.0; -28.5
- CN(C)CNc1cccc(Cc2ccccc2)c1 + O[N+](=O)[O-] -> CN(C)CNc1ccc([N+](=O)[O-])c(Cc2ccccc2)c1 + O: -31.9; -30.4
- CN(C)CNc1cccc(Cc2ccccc2)c1 + ClCl -> CN(CCl)CNc1cccc(Cc2ccccc2)c1 + Cl: -35.1; -34.4
- CN(C)CNc1cccc(Cc2ccccc2)c1 + O[N+](=O)[O-] -> CN(C)CNc1cccc(Cc2ccccc2[N+](=O)[O-])c1 + O: -29.2; -27.1
- CN(C)CNc1cccc(Cc2ccccc2)c1 + ClCl -> CN(C)CNc1cccc(Cc2ccccc2Cl)c1 + Cl: -31.2; -30.3
- CN(C)CNc1cccc(F)c1 + ClCl -> CN(C)C(Cl)Nc1cccc(F)c1 + Cl: -35.9; -35.1
- CN(C)CNc1cccc(F)c1 + ClCl -> CN(CCl)CNc1cccc(F)c1 + Cl: -35.3; -34.5
- CN(C)CNc1cccc(F)c1 + ClCl -> CN(C)CNc1ccc(Cl)c(F)c1 + Cl: -26.7; -26.1
- CN(C)CNc1cccc(F)c1 + O[N+](=O)[O-] -> CN(C)CNc1cc(F)cc([N+](=O)[O-])c1 + O: -30.6; -29.0
- CN(C)CNc1cccc(F)c1 + ClCl -> CN(C)CNc1cccc(F)c1Cl + Cl: -28.1; -27.3
- CN(C)CNc1cccc(F)c1 + O[N+](=O)[O-] -> CN(C)CNc1cccc(F)c1[N+](=O)[O-] + O: -25.6; -23.7